Effects of one substituent, calculated (isolated molecules, 298.15 K, machine-learned potential, ±0.6 kcal/mol):

**Bond dissociation enthalpy**

substituent	molecule	product	bond dissociation enthalpy (kcal/mol)
carbamoyl	COC(=O)c1cccc(OCC(N)=O)c1	COC(=O)c1[c]c(OCC(N)=O)ccc1 + [H]	113.9
dimethylamino	COC(=O)c1cccc(OCN(C)C)c1	COC(=O)c1[c]c(OCN(C)C)ccc1 + [H]	113.5
aminomethyl	COC(=O)c1cccc(OCCN)c1	COC(=O)c1[c]c(OCCN)ccc1 + [H]	113.4
hydroxymethyl	COC(=O)c1cccc(OCCO)c1	COC(=O)c1[c]c(OCCO)ccc1 + [H]	114.0
acetoxy	COC(=O)c1cccc(OCOC(C)=O)c1	COC(=O)c1[c]c(OCOC(C)=O)ccc1 + [H]	114.2
cyano	COC(=O)c1cccc(OCC#N)c1	COC(=O)c1[c]c(OCC#N)ccc1 + [H]	113.6
methyl	CCOc1cccc(C(=O)OC)c1	CCOc1[c]c(C(=O)OC)ccc1 + [H]	113.9
carboxy	COC(=O)c1cccc(OCC(=O)O)c1	COC(=O)c1[c]c(OCC(=O)O)ccc1 + [H]	113.5
cyclopropyl	COC(=O)c1cccc(OCC2CC2)c1	COC(=O)c1[c]c(OCC2CC2)ccc1 + [H]	113.8
isopropyl	COC(=O)c1cccc(OCC(C)C)c1	COC(=O)c1[c]c(OCC(C)C)ccc1 + [H]	113.9
mercapto	COC(=O)c1cccc(OCS)c1	COC(=O)c1[c]c(OCS)ccc1 + [H]	113.4
vinyl	C=CCOc1cccc(C(=O)OC)c1	C=CCOc1[c]c(C(=O)OC)ccc1 + [H]	113.9
bromo	COC(=O)c1cccc(OCBr)c1	COC(=O)c1[c]c(OCBr)ccc1 + [H]	113.8
chloro	COC(=O)c1cccc(OCCl)c1	COC(=O)c1[c]c(OCCl)ccc1 + [H]	113.9
hydroxy	COC(=O)c1cccc(OCO)c1	COC(=O)c1[c]c(OCO)ccc1 + [H]	113.3
ethynyl	C#CCOc1cccc(C(=O)OC)c1	C#CCOc1[c]c(C(=O)OC)ccc1 + [H]	113.8
tert-butyl	COC(=O)c1cccc(OCC(C)(C)C)c1	COC(=O)c1[c]c(OCC(C)(C)C)ccc1 + [H]	113.9
ethyl	CCCOc1cccc(C(=O)OC)c1	CCCOc1[c]c(C(=O)OC)ccc1 + [H]	113.9
trifluoromethyl	COC(=O)c1cccc(OCC(F)(F)F)c1	COC(=O)c1[c]c(OCC(F)(F)F)ccc1 + [H]	114.0
nitro	COC(=O)c1cccc(OC[N+](=O)[O-])c1	COC(=O)c1[c]c(OC[N+](=O)[O-])ccc1 + [H]	113.5
acetamido	COC(=O)c1cccc(OCNC(C)=O)c1	COC(=O)c1[c]c(OCNC(C)=O)ccc1 + [H]	114.1
methoxycarbonyl	COC(=O)COc1cccc(C(=O)OC)c1	COC(=O)COc1[c]c(C(=O)OC)ccc1 + [H]	113.8
methoxy	COCOc1cccc(C(=O)OC)c1	COCOc1[c]c(C(=O)OC)ccc1 + [H]	114.2
acetyl	COC(=O)c1cccc(OCC(C)=O)c1	COC(=O)c1[c]c(OCC(C)=O)ccc1 + [H]	113.7
H	COC(=O)c1cccc(OC)c1	COC(=O)c1[c]c(OC)ccc1 + [H]	113.9
methylthio	COC(=O)c1cccc(OCSC)c1	COC(=O)c1[c]c(OCSC)ccc1 + [H]	112.9
amino	COC(=O)c1cccc(OCN)c1	COC(=O)c1[c]c(OCN)ccc1 + [H]	113.5
methylsulfonyl	COC(=O)c1cccc(OCS(C)(=O)=O)c1	COC(=O)c1[c]c(OCS(C)(=O)=O)ccc1 + [H]	113.8
fluoro	COC(=O)c1cccc(OCF)c1	COC(=O)c1[c]c(OCF)ccc1 + [H]	114.4
phenyl	COC(=O)c1cccc(OCc2ccccc2)c1	COC(=O)c1[c]c(OCc2ccccc2)ccc1 + [H]	113.7
formyl	COC(=O)c1cccc(OCC=O)c1	COC(=O)c1[c]c(OCC=O)ccc1 + [H]	113.4

**Deprotonation enthalpy**

substituent	molecule	product	deprotonation enthalpy (kcal/mol)
methylsulfonyl	CS(=O)(=O)CNC(=O)C(N)C1CC1	CS(=O)(=O)CNC(=O)[C-](N)C1CC1	358.4
dimethylamino	CN(C)CNC(=O)C(N)C1CC1	CN(C)CNC(=O)[C-](N)C1CC1	371.7
hydroxy	NC(C(=O)NCO)C1CC1	N[C-](C(=O)NCO)C1CC1	368.4
methyl	CCNC(=O)C(N)C1CC1	CCNC(=O)[C-](N)C1CC1	376.7
mercapto	NC(C(=O)NCS)C1CC1	N[C-](C(=O)NCS)C1CC1	367.9
methoxycarbonyl	COC(=O)CNC(=O)C(N)C1CC1	COC(=O)CNC(=O)[C-](N)C1CC1	372.1
fluoro	NC(C(=O)NCF)C1CC1	N[C-](C(=O)NCF)C1CC1	367.8
formyl	NC(C(=O)NCC=O)C1CC1	N[C-](C(=O)NCC=O)C1CC1	367.8
cyano	N#CCNC(=O)C(N)C1CC1	N#CCNC(=O)[C-](N)C1CC1	364.7
carbamoyl	NC(=O)CNC(=O)C(N)C1CC1	NC(=O)CNC(=O)[C-](N)C1CC1	364.6
hydroxymethyl	NC(C(=O)NCCO)C1CC1	N[C-](C(=O)NCCO)C1CC1	365.8
acetoxy	CC(=O)OCNC(=O)C(N)C1CC1	CC(=O)OCNC(=O)[C-](N)C1CC1	369.0
carboxy	NC(C(=O)NCC(=O)O)C1CC1	N[C-](C(=O)NCC(=O)O)C1CC1	372.2
phenyl	NC(C(=O)NCc1ccccc1)C1CC1	N[C-](C(=O)NCc1ccccc1)C1CC1	370.5
cyclopropyl	NC(C(=O)NCC1CC1)C1CC1	N[C-](C(=O)NCC1CC1)C1CC1	374.8
aminomethyl	NCCNC(=O)C(N)C1CC1	NCCNC(=O)[C-](N)C1CC1	373.6
ethyl	CCCNC(=O)C(N)C1CC1	CCCNC(=O)[C-](N)C1CC1	376.6
allyl	C=CCCNC(=O)C(N)C1CC1	C=CCCNC(=O)[C-](N)C1CC1	376.2
nitro	NC(C(=O)NC[N+](=O)[O-])C1CC1	N[C-](C(=O)NC[N+](=O)[O-])C1CC1	361.0
benzyl	NC(C(=O)NCCc1ccccc1)C1CC1	N[C-](C(=O)NCCc1ccccc1)C1CC1	372.6
methoxy	COCNC(=O)C(N)C1CC1	COCNC(=O)[C-](N)C1CC1	371.0
trifluoromethyl	NC(C(=O)NCC(F)(F)F)C1CC1	N[C-](C(=O)NCC(F)(F)F)C1CC1	367.9
ethynyl	C#CCNC(=O)C(N)C1CC1	C#CCNC(=O)[C-](N)C1CC1	372.1
tert-butyl	CC(C)(C)CNC(=O)C(N)C1CC1	CC(C)(C)CNC(=O)[C-](N)C1CC1	375.7
H	CNC(=O)C(N)C1CC1	CNC(=O)[C-](N)C1CC1	377.4
amino	NCNC(=O)C(N)C1CC1	NCNC(=O)[C-](N)C1CC1	372.9
methylthio	CSCNC(=O)C(N)C1CC1	CSCNC(=O)[C-](N)C1CC1	370.8
acetamido	CC(=O)NCNC(=O)C(N)C1CC1	CC(=O)NCNC(=O)[C-](N)C1CC1	366.6
vinyl	C=CCNC(=O)C(N)C1CC1	C=CCNC(=O)[C-](N)C1CC1	374.0
isopropyl	CC(C)CNC(=O)C(N)C1CC1	CC(C)CNC(=O)[C-](N)C1CC1	376.2
acetyl	CC(=O)CNC(=O)C(N)C1CC1	CC(=O)CNC(=O)[C-](N)C1CC1	369.3
phenoxy	NC(C(=O)NCOc1ccccc1)C1CC1	N[C-](C(=O)NCOc1ccccc1)C1CC1	365.1

**Proton affinity**

substituent	molecule	product	proton affinity (kcal/mol)
formyl	O=CC(=O)CO	O=CC(=[OH+])CO	182.3
cyanomethyl	N#CCC(=O)CO	N#CCC(=[OH+])CO	185.4
fluoromethyl	O=C(CO)CF	OCC(=[OH+])CF	189.4
H	O=CCO	OCC=[OH+]	186.7
hydroxymethyl	O=C(CO)CO	OCC(=[OH+])CO	194.7
ethyl	CCC(=O)CO	CCC(=[OH+])CO	198.3
acetoxy	CC(=O)OC(=O)CO	CC(=O)OC(=[OH+])CO	197.4
vinyl	C=CC(=O)CO	C=CC(=[OH+])CO	192.7
dimethylamino	CN(C)C(=O)CO	CN(C)C(=[OH+])CO	217.6
mercapto	O=C(S)CO	OCC(=[OH+])S	193.9